## Computed bonds broken and formed (gas phase, 298.15 K, bond dissociation enthalpies in kJ/mol, ±2 kJ/mol)

CN1CCCCCC1 + chlorine, ClCl -> CN1CCCCC(Cl)C1 + hydrogen chloride, Cl
Broken: C-H in CN1CCCCCC1 401.4, Cl-Cl in chlorine, ClCl 242.0
Formed: C-Cl in CN1CCCCC(Cl)C1 347.5, H-Cl in hydrogen chloride, Cl 431.1
ΔH = 643.4 - 778.6 = -135.2 kJ/mol